Geometry (computed, isolated molecules, Å, at the energy minimum)

Nc1ccc(-c2cc(-c3ccco3)no2)cc1, C13H10N2O2

Rotational constants (GHz): 2.013, 0.181, 0.166

27
Nc1ccc(-c2cc(-c3ccco3)no2)cc1
N 0.84 -5.52 -0.80
C 0.50 -4.19 -0.59
C -0.76 -3.71 -0.95
C -1.08 -2.37 -0.79
C -0.14 -1.47 -0.28
C -0.46 -0.06 -0.12
C 0.28 1.03 0.24
C -0.65 2.10 0.18
C -0.41 3.50 0.46
C -1.18 4.61 0.39
C -0.34 5.70 0.79
C 0.87 5.16 1.08
O 0.85 3.81 0.88
N -1.84 1.69 -0.19
O -1.72 0.32 -0.38
C 1.12 -1.96 0.08
C 1.44 -3.29 -0.08
H 1.58 -5.87 -0.21
H 0.06 -6.16 -0.84
H -1.50 -4.39 -1.35
H -2.06 -2.01 -1.07
H 1.32 1.08 0.51
H -2.21 4.64 0.08
H -0.61 6.74 0.86
H 1.80 5.57 1.42
H 1.86 -1.28 0.48
H 2.42 -3.65 0.20

CSc1cnc(Cc2ccccc2)nc1, C12H12N2S

Rotational constants (GHz): 1.318, 0.240, 0.235

27
CSc1cnc(Cc2ccccc2)nc1
C -2.10 -4.03 2.29
S -2.89 -3.24 0.88
C -1.58 -2.28 0.23
C -0.30 -2.16 0.76
N 0.64 -1.41 0.19
C 0.31 -0.76 -0.92
C 1.36 0.13 -1.54
C 1.27 1.52 -0.97
C 2.00 1.87 0.17
C 1.89 3.14 0.72
C 1.04 4.08 0.15
C 0.30 3.74 -0.98
C 0.41 2.47 -1.53
N -0.89 -0.79 -1.51
C -1.82 -1.54 -0.94
H -2.85 -4.69 2.71
H -1.24 -4.62 1.98
H -1.81 -3.30 3.04
H -0.02 -2.68 1.66
H 1.19 0.16 -2.61
H 2.34 -0.29 -1.33
H 2.66 1.14 0.61
H 2.47 3.40 1.59
H 0.95 5.07 0.57
H -0.37 4.46 -1.43
H -0.18 2.20 -2.40
H -2.79 -1.58 -1.42